Bonds broken and formed, calculated (isolated molecules, 298.15 K, bond dissociation enthalpies in kJ/mol, ±2 kJ/mol)

CN(C)CN=C=N + hydrogen bromide (Br) -> N=C=NCBr + dimethylamine (CNC): ΔH 25.3 kJ/mol
  broken: C-N in CN(C)CN=C=N 316.2, Br-H in hydrogen bromide (Br) 364.7
  formed: C-Br in N=C=NCBr 263.0, N-H in dimethylamine (CNC) 392.6

CC#CCC(=O)CO + hydrogen peroxide (OO) -> CC#CCC(=O)O + OCO: ΔH -309.1 kJ/mol
  broken: C-C in CC#CCC(=O)CO 349.5, O-O in hydrogen peroxide (OO) 209.5
  formed: C-O in CC#CCC(=O)O 455.3, C-O in OCO 412.8

CC(=O)C(N)C(=O)NCCl + water (O) -> CC(=O)C(N)C(=O)O + NCCl: ΔH 16.9 kJ/mol
  broken: C-N in CC(=O)C(N)C(=O)NCCl 424.9, O-H in water (O) 496.4
  formed: C-O in CC(=O)C(N)C(=O)O 469.9, N-H in NCCl 434.5